Bond dissociation enthalpy by substituent (calculated, isolated molecules, 298.15 K, ±0.6 kcal/mol):

substituent,molecule,product,bond dissociation enthalpy (kcal/mol)
4-aminophenyl,CC(C)CC(=O)OC(=O)Cc1ccc(N)cc1,CC(C)CC(=O)OC(=O)[CH]c1ccc(N)cc1 + [H],82.2
4-methylphenyl,Cc1ccc(CC(=O)OC(=O)CC(C)C)cc1,Cc1ccc([CH]C(=O)OC(=O)CC(C)C)cc1 + [H],86.8
carbamoyl,CC(C)CC(=O)OC(=O)CC(N)=O,CC(C)CC(=O)OC(=O)[CH]C(N)=O + [H],92.7
isopropyl,CC(C)CC(=O)OC(=O)CC(C)C,CC(C)[CH]C(=O)OC(=O)CC(C)C + [H],93.5
silyl,CC(C)CC(=O)OC(=O)C[SiH3],CC(C)CC(=O)OC(=O)[CH][SiH3] + [H],96.5
H,CC(=O)OC(=O)CC(C)C,[CH2]C(=O)OC(=O)CC(C)C + [H],98.2